Conformers (calculated, isolated molecules, atoms numbered as in the SMILES, hydrogens last, ±0.1 kcal/mol):

CC(C)(C)CNC(=O)[C@H](N)Cc1ccccc1:

conformer: shape | relative energy (kcal/mol)
- 1: C1-C2-C5-N6 -61°; C2-C5-N6-C7 -107°; C5-N6-C7-O8 2°; N6-C7-C9-N10 -15°; C7-C9-N10-H31 157°; hydrogen bond N6-H···N10 2.12 Å | 0.00
- 2: C1-C2-C5-N6 -179°; C2-C5-N6-C7 -107°; C5-N6-C7-O8 2°; N6-C7-C9-N10 -14°; C7-C9-N10-H31 -86°; hydrogen bond N6-H···N10 2.11 Å | 0.00
- 3: C1-C2-C5-N6 -61°; C2-C5-N6-C7 -103°; C5-N6-C7-O8 1°; N6-C7-C9-N10 -14°; C7-C9-N10-H31 -81°; hydrogen bond N6-H···N10 2.13 Å | 1.76

C[C@H]1CO[C@@H](N(C)C)C1:

conformer: shape; relative energy (kcal/mol)
- 1: O4-C5-N6-C7 -70°; 0.00
- 2: O4-C5-N6-C7 57°; 0.60
- 3: O4-C5-N6-C7 -56°; 0.71
- 4: O4-C5-N6-C7 -50°; 2.20
- 5: O4-C5-N6-C7 62°; 2.79

C=C(C)[C@H]1CCC=C[C@@H]1OC(F)(F)F:

conformer: shape | relative energy (kcal/mol)
- 1: C1-C2-C4-C5 126°; C8-C9-O10-C11 105°; C9-O10-C11-F12 -178° | 0.00
- 2: C1-C2-C4-C5 -104°; C8-C9-O10-C11 132°; C9-O10-C11-F12 -63° | 0.69
- 3: C1-C2-C4-C5 -39°; C8-C9-O10-C11 101°; C9-O10-C11-F12 64° | 0.85
- 4: C1-C2-C4-C5 -77°; C8-C9-O10-C11 154°; C9-O10-C11-F12 -41° | 3.02
- 5: C1-C2-C4-C5 -33°; C8-C9-O10-C11 -44°; C9-O10-C11-F12 -43° | 3.67